Calculated positions (Å) and forces (kJ/mol/Å, ±0.9), distorted molecules. Atoms in the order of the SMILES, hydrogens last

## C[S@](=O)CC(=O)SCCN

Energy above the relaxed shape: 129.6 kJ/mol

{"atoms": ["C", "S", "O", "C", "C", "O", "S", "C", "C", "N", "H", "H", "H", "H", "H", "H", "H", "H", "H", "H", "H"],
 "positions": [[3.061, -1.834, 0.973], [1.952, -1.136, -0.13], [2.046, 0.348, 0.268], [0.467, -1.704, 0.563], [-0.657, -0.913, -0.017], [-0.955, -1.146, -1.271], [-1.473, 0.213, 0.974], [-2.514, 1.159, -0.134], [-1.724, 2.363, -0.704], [-0.517, 2.104, -1.287], [4.103, -1.605, 0.692], [2.867, -1.555, 2.033], [2.998, -2.953, 0.884], [0.429, -2.793, 0.274], [0.401, -1.566, 1.67], [-2.745, 0.437, -0.959], [-3.35, 1.401, 0.371], [-1.544, 2.997, 0.155], [-2.415, 2.876, -1.432], [0.332, 1.811, -0.718], [-0.534, 1.395, -2.127]],
 "forces": [[132.1, -251.7, 139.8], [87.9, 383.1, -27.1], [-38.2, -150.0, -96.0], [-124.0, -133.5, 172.6], [-145.5, -138.8, -594.1], [94.3, 107.3, 435.9], [21.5, 17.6, 114.0], [284.4, -197.3, -305.6], [-242.3, 28.0, 101.4], [402.4, -267.8, -323.6], [-59.5, 30.4, 1.1], [2.7, 6.8, -82.4], [-4.4, 77.6, 16.1], [-43.8, 102.5, 33.8], [62.2, -27.4, -62.2], [-0.6, 59.8, 56.4], [-271.6, 87.1, 167.3], [-12.5, 58.6, 4.0], [58.6, -28.7, 73.2], [-181.1, 52.8, -47.5], [-22.4, 183.8, 222.7]]}

## CC(=O)C/C=C/[C@H](O)S(C)(=O)=O

Energy above the relaxed shape: 923.7 kJ/mol

{"atoms": ["C", "C", "O", "C", "C", "C", "C", "O", "S", "C", "O", "O", "H", "H", "H", "H", "H", "H", "H", "H", "H", "H", "H", "H"],
 "positions": [[0.851, 3.626, -0.801], [0.409, 2.418, -0.206], [1.362, 1.759, 0.288], [-0.718, 1.736, -0.502], [-0.985, 0.632, 0.035], [-0.967, -0.563, -0.347], [-1.172, -2.057, 0.425], [-1.333, -1.764, 1.732], [0.396, -2.801, 0.382], [1.828, -1.788, 1.015], [0.278, -4.018, 1.27], [0.723, -2.97, -1.124], [1.793, 4.062, -0.697], [0.508, 3.832, -2.002], [0.12, 4.539, -0.336], [-0.888, 1.593, -1.83], [-1.524, 2.35, -0.316], [-1.054, 0.567, 1.144], [-0.921, -0.881, -1.429], [-1.908, -2.448, -0.234], [-1.501, -2.721, 1.889], [2.589, -2.131, 1.042], [1.105, -1.326, 1.888], [1.565, -0.903, 0.302]],
 "forces": [[-533.5, 631.9, -313.7], [853.0, -157.9, 45.8], [-120.4, 47.7, 72.8], [-334.7, 678.4, -1001.4], [-128.6, -792.0, 942.8], [-49.0, -771.6, -425.8], [230.6, 751.9, -225.8], [-213.6, -234.1, 139.9], [426.3, -549.2, -430.3], [-2295.6, 1124.2, -77.1], [-19.5, 256.5, -165.8], [-123.9, 22.0, 412.3], [165.9, -43.1, 53.1], [85.4, -106.3, 306.8], [155.8, -199.3, -98.5], [93.6, 65.8, 336.0], [-212.4, 199.9, 12.5], [-10.1, 84.4, -17.5], [30.6, 81.0, 83.2], [-63.4, -135.7, 7.5], [-5.6, 65.0, 239.0], [1600.5, -774.0, 95.8], [296.8, -118.6, -76.6], [171.4, -126.9, 84.7]]}